## Conformers (computed, isolated molecules, atoms numbered as in the SMILES, hydrogens last, machine-learned potential, ±0.004 eV)

### CC(C)c1c[nH]c2cc(S(C)(=O)=O)ccc12

| conformer | shape | energy above the lowest (eV) |
| --- | --- | --- |
| 1 | C1-C2-C4-C5 -109°; C8-C9-S10-C11 98° | 0.000 |
| 2 | C1-C2-C4-C5 -108°; C8-C9-S10-C11 -94° | 0.001 |
| 3 | C1-C2-C4-C5 118°; C8-C9-S10-C11 -98° | 0.025 |

### CC(C)c1c[nH]c2cc(S)ccc12

| conformer | shape | energy above the lowest (eV) |
| --- | --- | --- |
| 1 | C1-C2-C4-C5 -118°; C8-C9-S10-H24 144° | 0.000 |
| 2 | C1-C2-C4-C5 -118°; C8-C9-S10-H24 -41° | 0.014 |
| 3 | C1-C2-C4-C5 62°; C8-C9-S10-H24 -144° | 0.030 |

### CC(C)c1ccc2c(-c3ccccc3)c[nH]c2c1

| conformer | shape | energy above the lowest (eV) |
| --- | --- | --- |
| 1 | C1-C2-C4-C5 62°; C7-C8-C9-C10 -145° | 0.000 |
| 2 | C1-C2-C4-C5 120°; C7-C8-C9-C10 -143° | 0.011 |
| 3 | C1-C2-C4-C5 -160°; C7-C8-C9-C10 -38° | 0.013 |
| 4 | C1-C2-C4-C5 152°; C7-C8-C9-C10 143° | 0.100 |

### CC(C)c1ccc2c(C(C)(C)C)c[nH]c2c1

| conformer | shape | energy above the lowest (eV) |
| --- | --- | --- |
| 1 | C1-C2-C4-C5 58°; C7-C8-C9-C10 60° | 0.000 |
| 2 | C1-C2-C4-C5 -73°; C7-C8-C9-C10 61° | 0.013 |
| 3 | C1-C2-C4-C5 62°; C7-C8-C9-C10 0° | 0.124 |